## Bond strengths (calculated, gas phase, 298.15 K, from a machine-learned potential, ±0.5 kcal/mol)

### CC(=O)CC=C=CC(F)F

bond	radicals formed	bond dissociation enthalpy (kcal/mol)
C-C	C[C]=O (acetyl radical) + [CH2]C=C=CC(F)F	70.7
C-C	[CH2]C(C)=O + [CH]=C=CC(F)F	74.8
C-H	CC(=O)[CH]C=C=CC(F)F + [H] (hydrogen atom)	82.2
C-C	[CH]=C=CCC(C)=O + F[CH]F	83.3
C-C	[CH3] (methyl radical) + O=[C]CC=C=CC(F)F	85.1
C-H	CC(=O)C[C]=C=CC(F)F + [H] (hydrogen atom)	90.0
C-H	CC(=O)CC=C=[C]C(F)F + [H] (hydrogen atom)	93.4
C-H	CC(=O)CC=C=C[C](F)F + [H] (hydrogen atom)	95.1
C-H	[CH2]C(=O)CC=C=CC(F)F + [H] (hydrogen atom)	96.5
C-F	CC(=O)CC=C=C[CH]F + [F] (fluorine atom)	109.0

### O=CCSSCc1ccncc1

bond	radicals formed	bond dissociation enthalpy (kcal/mol)
C-S	O=CCS[S] + [CH2]c1ccncc1	50.9
C-S	[CH2]C=O + [S]SCc1ccncc1	53.2
S-S	O=CC[S] + [S]Cc1ccncc1	68.6
C-C	[CH]=O (formyl radical) + [CH2]SSCc1ccncc1	78.1
C-H	O=C[CH]SSCc1ccncc1 + [H] (hydrogen atom)	85.7
C-H	O=CCSS[CH]c1ccncc1 + [H] (hydrogen atom)	88.0
C-H	O=[C]CSSCc1ccncc1 + [H] (hydrogen atom)	89.8
C-C	[CH2]SSCC=O + [c]1ccncc1	98.9
C-H	O=CCSSCc1c[c]ncc1 + [H] (hydrogen atom)	108.1
C-H	O=CCSSCc1[c]cncc1 + [H] (hydrogen atom)	114.0

### C#CCC(N)CCc1ccccc1

bond	radicals formed	bond dissociation enthalpy (kcal/mol)
C-C	C#C[CH2] + N[CH]CCc1ccccc1	73.2
C-C	C#CCC([CH2])N + [CH2]c1ccccc1 (benzyl radical)	78.5
C-C	C#CC[CH]N + [CH2]Cc1ccccc1	84.5
C-H	C#CCC(N)C[CH]c1ccccc1 + [H] (hydrogen atom)	87.8
C-N	C#CC[CH]CCc1ccccc1 + [NH2] (amino radical)	88.0
C-H	C#C[CH]C(N)CCc1ccccc1 + [H] (hydrogen atom)	89.7
C-H	C#CC[C](N)CCc1ccccc1 + [H] (hydrogen atom)	91.7
C-H	C#CCC(N)[CH]Cc1ccccc1 + [H] (hydrogen atom)	99.8
N-H	C#CCC([NH])CCc1ccccc1 + [H] (hydrogen atom)	101.2
C-C	C#CCC(N)C[CH2] + [c]1ccccc1 (phenyl radical)	103.1
C-H	C#CCC(N)CCc1[c]cccc1 + [H] (hydrogen atom)	112.4
C-H	C#CCC(N)CCc1c[c]ccc1 + [H] (hydrogen atom)	112.4
C-H	C#CCC(N)CCc1cc[c]cc1 + [H] (hydrogen atom)	112.8
C-C	[C]#C + [CH2]C(N)CCc1ccccc1	126.7
C-H	[C]#CCC(N)CCc1ccccc1 + [H] (hydrogen atom)	133.0

### CC(=O)Oc1cc(=O)cco1

bond	radicals formed	bond dissociation enthalpy (kcal/mol)
C-O	C[C]=O (acetyl radical) + [O]c1cc(=O)cco1	68.2
C-C	[CH3] (methyl radical) + O=[C]Oc1cc(=O)cco1	95.6
C-H	[CH2]C(=O)Oc1cc(=O)cco1 + [H] (hydrogen atom)	98.6
C-O	CC([O])=O + O=c1c[c]occ1	101.8
C-H	CC(=O)Oc1cc(=O)c[c]o1 + [H] (hydrogen atom)	113.9
C-H	CC(=O)Oc1cc(=O)[c]co1 + [H] (hydrogen atom)	117.0
C-H	CC(=O)Oc1[c]c(=O)cco1 + [H] (hydrogen atom)	117.9

### CC(C)CC(C)c1ccccc1

bond	radicals formed	bond dissociation enthalpy (kcal/mol)
C-C	[CH2]C(C)C + C[CH]c1ccccc1	76.6
C-C	CC(C)C[CH]c1ccccc1 + [CH3] (methyl radical)	77.0
C-H	C[C](CC(C)C)c1ccccc1 + [H] (hydrogen atom)	86.8
C-C	C[CH]C (isopropyl radical) + [CH2]C(C)c1ccccc1	88.1
C-C	[CH3] (methyl radical) + C[CH]CC(C)c1ccccc1	88.3
C-H	C[C](C)CC(C)c1ccccc1 + [H] (hydrogen atom)	96.2
C-H	CC(C)[CH]C(C)c1ccccc1 + [H] (hydrogen atom)	99.3
C-C	C[CH]CC(C)C + [c]1ccccc1 (phenyl radical)	101.2
C-H	[CH2]C(C)CC(C)c1ccccc1 + [H] (hydrogen atom)	101.6
C-H	[CH2]C(CC(C)C)c1ccccc1 + [H] (hydrogen atom)	101.7
C-H	CC(C)CC(C)c1[c]cccc1 + [H] (hydrogen atom)	112.0
C-H	CC(C)CC(C)c1c[c]ccc1 + [H] (hydrogen atom)	112.4
C-H	CC(C)CC(C)c1cc[c]cc1 + [H] (hydrogen atom)	112.9

### Nc1cccc(NC(=O)C[N+](=O)[O-])c1

bond	radicals formed	bond dissociation enthalpy (kcal/mol)
C-N	[CH2]C(=O)Nc1cccc(N)c1 + O=[N+][O-]	54.6
C-C	Nc1cccc(N[C]=O)c1 + [CH2][N+](=O)[O-]	85.0
C-N	[NH]c1cccc(N)c1 + O=[C]C[N+](=O)[O-]	87.2
N-H	[NH]c1cccc(NC(=O)C[N+](=O)[O-])c1 + [H] (hydrogen atom)	92.1
C-H	Nc1cccc(NC(=O)[CH][N+](=O)[O-])c1 + [H] (hydrogen atom)	95.2
N-H	Nc1cccc([N]C(=O)C[N+](=O)[O-])c1 + [H] (hydrogen atom)	97.3
C-N	[NH2] (amino radical) + O=C(C[N+](=O)[O-])Nc1c[c]ccc1	105.0
C-H	Nc1c[c]cc(NC(=O)C[N+](=O)[O-])c1 + [H] (hydrogen atom)	112.9
C-N	Nc1c[c]ccc1 + [NH]C(=O)C[N+](=O)[O-]	113.6
C-H	Nc1[c]c(NC(=O)C[N+](=O)[O-])ccc1 + [H] (hydrogen atom)	114.0
C-H	Nc1[c]ccc(NC(=O)C[N+](=O)[O-])c1 + [H] (hydrogen atom)	114.1
C-H	Nc1cc[c]c(NC(=O)C[N+](=O)[O-])c1 + [H] (hydrogen atom)	114.7

### COC(=O)C1COC(N)C1

bond	radicals formed	bond dissociation enthalpy (kcal/mol)
C-O	[CH3] (methyl radical) + NC1CC(C([O])=O)CO1	88.9
C-N	COC(=O)C1C[CH]OC1 + [NH2] (amino radical)	89.3
C-H	COC(=O)[C]1COC(N)C1 + [H] (hydrogen atom)	91.4
C-C	CO[C]=O + NC1C[CH]CO1	92.1
C-H	COC(=O)C1[CH]OC(N)C1 + [H] (hydrogen atom)	92.7
C-H	COC(=O)C1CO[C](N)C1 + [H] (hydrogen atom)	95.3
C-H	[CH2]OC(=O)C1COC(N)C1 + [H] (hydrogen atom)	99.6
C-H	COC(=O)C1[CH]C(N)OC1 + [H] (hydrogen atom)	101.3
C-O	C[O] (methoxy radical) + NC1CC([C]=O)CO1	101.7
N-H	COC(=O)C1COC([NH])C1 + [H] (hydrogen atom)	103.6

### COC1CN1

bond	radicals formed	bond dissociation enthalpy (kcal/mol)
C-O	[CH3] (methyl radical) + [O]C1CN1	71.0
C-O	C[O] (methoxy radical) + [CH]1CN1	94.8
N-H	COC1C[N]1 + [H] (hydrogen atom)	96.5
C-H	[CH2]OC1CN1 + [H] (hydrogen atom)	97.3
C-H	CO[C]1CN1 + [H] (hydrogen atom)	102.4
C-H	COC1[CH]N1 + [H] (hydrogen atom)	104.9